**Computed reaction thermochemistry (gas phase, 298.15 K, machine-learned potential, ±3 kJ/mol)**

| reaction | type | ΔH (kJ/mol) | ΔG (kJ/mol) | log10 K |
| --- | --- | --- | --- | --- |
| CC(S)CN(C)C + ClCl ⇌ CC(S)C(Cl)N(C)C + Cl | chlorination of a saturated carbon | -147 | -144 | 25.2 |
| CC(S)CS(C)(=O)=O + ClCl ⇌ CC(S)(Cl)CS(C)(=O)=O + Cl | chlorination of a saturated carbon | -116 | -110 | 19.4 |
| CCC(C)CC(F)(F)F + C ⇌ CC + CC(C)CC(F)(F)F | exchange of groups with methane | 8 | 5 | -0.9 |
| CCC(C)CC1CC1 + ClCl ⇌ CCC(C)CC1CC1Cl + Cl | chlorination of a saturated carbon | -121 | -118 | 20.7 |
| CCC(C)CNC(C)=O + C ⇌ CC + CC(=O)NCC(C)C | exchange of groups with methane | 9 | 5 | -0.9 |
| CCC(C)COC(C)=O + ClCl ⇌ CCC(C)COC(=O)CCl + Cl | chlorination of a saturated carbon | -97 | -93 | 16.2 |